Geometry (calculated, isolated molecules, Å, at the energy minimum)

**O=C(N[C@@H]1CCC[C@@H]2CCC[C@@H]2N1)c1cnccn1, C14H20N4O**

Rotational constants (GHz): 0.978, 0.158, 0.143

39
C14H20N4O
H -3.3944 0.9252 -0.0112
C -0.2157 -1.6780 2.2224
C 2.8111 0.1500 -4.7108
H 2.1609 0.3792 -5.5440
H -0.7680 1.8735 1.1414
C -1.6473 -1.1529 2.3358
H -1.5402 -0.4906 -0.3529
C -3.4904 2.0441 1.8233
H -3.0086 2.9190 2.2658
H 0.9273 0.3959 0.8572
H -4.5497 2.2690 1.7113
H 5.0692 -0.6369 -1.8362
N -0.9030 0.2572 -0.1048
C 4.4375 -0.4118 -2.6828
N 1.1410 -0.3216 -1.0761
C -3.2264 0.8047 2.6759
H -3.9233 0.0154 2.3796
N 5.0074 -0.2733 -3.8798
H 4.6263 0.1265 -5.8689
O 3.1968 -0.6266 -0.1549
C -1.4792 1.0656 0.9563
C 4.1825 0.0084 -4.8896
H 0.6627 -0.0126 -1.9080
C 2.4786 -0.4248 -1.1254
H -0.1845 -2.7028 2.5958
C 3.0632 -0.2700 -2.5019
H -1.1027 0.7640 3.0753
C 0.3729 -1.6747 0.8166
H -0.2137 -2.3268 0.1606
H 1.3898 -2.0664 0.8424
C 0.4075 -0.2911 0.1827
H -2.2692 -1.5902 1.5463
H 0.4299 -1.0924 2.8840
C -2.8044 1.6840 0.5130
C -1.7908 0.3663 2.3247
H -3.3626 0.9719 3.7435
H -2.0750 -1.5071 3.2773
H -2.6581 2.5190 -0.1693
N 2.2422 0.0116 -3.5147

**O=C(N[C@@H]1CCC[C@H]2CCC[C@@H]2N1)c1cnccn1, C14H20N4O**

Rotational constants (GHz): 0.966, 0.158, 0.154

39
C14H20N4O
C 1.0076 0.5603 -1.7747
H -5.3108 -0.8742 -1.3275
C -4.6048 -4.0319 -1.0889
C -4.7449 -1.7760 -1.1458
H -2.6940 -4.8360 -0.4940
C 3.6083 1.5254 2.3213
C 3.8571 1.3710 0.8016
O -3.4122 0.6886 -0.8015
H 4.7388 0.7721 0.5788
H 1.6452 1.6859 3.3149
N -5.3494 -2.9505 -1.3247
C -2.7869 -0.3343 -0.5550
C -3.2791 -3.9456 -0.6787
H -1.0872 -1.2642 0.0416
H 3.1638 0.5304 -1.8155
H 3.7618 2.5583 2.6300
C -0.1512 1.3673 -1.1882
C -3.4166 -1.6879 -0.7344
H 4.2878 0.9140 2.9118
H -0.9888 1.4065 -1.8849
H 2.0909 0.0506 2.8243
H 2.4658 2.0893 -1.4257
H 1.3117 2.3182 0.9768
H 0.8610 -0.5050 -1.5780
H 2.6118 -0.3438 0.3885
H 1.0010 0.6776 -2.8591
N -2.6762 -2.7720 -0.4977
H -1.4375 1.5890 0.4879
C 2.1468 1.1045 2.5411
N -1.5196 -0.3675 -0.1138
C 2.5822 0.7402 0.2317
H -5.0768 -4.9946 -1.2307
C -0.7356 0.8349 0.1178
C 2.3660 1.0132 -1.2458
C 1.4883 1.2496 1.1737
H -0.1705 0.4245 2.0137
H 4.0135 2.3496 0.3435
H 0.1667 2.4016 -1.0368
N 0.2663 0.4611 1.1023

**O=C(N[C@@H]1CCC[C@H]2CCC[C@H]2N1)c1cnccn1, C14H20N4O**

Rotational constants (GHz): 0.675, 0.213, 0.199

39
C14H20N4O
C 0.6786 0.8582 -0.8118
H -2.0824 1.6783 0.8878
H 2.6100 1.4936 0.0287
H -0.2214 -4.4342 2.6631
H -1.4426 -1.2776 -1.5138
N -0.4219 1.6689 -0.2905
H -0.9339 -0.0467 -3.8022
H 0.9608 2.2438 -3.2705
H 0.9794 -4.2590 4.8478
H -2.9825 1.3518 -1.2616
H 3.2021 0.5064 -2.1430
C -1.5650 0.9554 0.2569
H 0.8326 -0.0241 -0.1801
O -0.2010 1.1433 2.6865
C -0.9465 0.3863 -2.7994
C 0.4815 0.3910 -2.2799
H 1.6812 2.7585 -0.7738
H 3.3080 2.2334 -2.4757
C -0.5075 0.0388 2.2563
N -1.2057 -0.1646 1.1268
H 0.8589 -0.6365 -2.3338
N -0.3923 -2.3905 2.4254
C -0.0006 -3.4700 3.1002
C 1.4287 1.2703 -3.0977
H -2.7565 -0.7519 -2.5351
C -1.9318 -0.3861 -1.9214
H -0.0517 2.2387 0.4598
H -3.3355 -0.0797 -0.3067
H 0.7773 -0.1424 4.6192
C 0.5633 -1.1150 4.2011
C -0.1052 -1.2129 2.9828
H 1.6717 0.8373 -4.0679
C 2.6299 1.4363 -2.1750
H -1.2953 1.4161 -2.9051
N 0.9539 -2.1952 4.8774
C 1.9672 1.7054 -0.8242
C -2.5337 0.4670 -0.8085
C 0.6676 -3.3706 4.3156
H -1.3398 -1.1218 0.8421